## Bond strengths, computed (isolated molecules, 298.15 K, from a machine-learned potential, ±0.5 kcal/mol)

### CC#CC=COc1ccccc1

bond: radicals formed, bond dissociation enthalpy (kcal/mol)
C-C: [C]#CC + [CH]=COc1ccccc1, 140.7
C-C: [CH3] (methyl radical) + [C]#CC=COc1ccccc1, 118.5
C-H: CC#CC=COc1cc[c]cc1 + [H] (hydrogen atom), 113.7
C-H: CC#CC=COc1[c]cccc1 + [H] (hydrogen atom), 113.0
C-H: CC#CC=COc1c[c]ccc1 + [H] (hydrogen atom), 112.7
C-H: CC#CC=[C]Oc1ccccc1 + [H] (hydrogen atom), 110.1
C-H: CC#C[C]=COc1ccccc1 + [H] (hydrogen atom), 103.6
C-H: [CH2]C#CC=COc1ccccc1 + [H] (hydrogen atom), 87.1
C-O: [CH]=CC#CC + [O]c1ccccc1 (phenoxy radical), 81.6
C-O: CC#CC=C[O] + [c]1ccccc1 (phenyl radical), 70.9

### CCc1cc(C(N)=O)n[nH]1

C-H: CCc1[c]c(C(N)=O)n[nH]1 + [H] (hydrogen atom), 122.1
N-H: CCc1cc(C([NH])=O)n[nH]1 + [H] (hydrogen atom), 115.0
C-C: [CH2]C (ethyl radical) + NC(=O)c1c[c][nH]n1, 110.6
C-C: CCc1c[c]n[nH]1 + N[C]=O, 108.6
N-H: CCC1=CC(C(N)=O)=N[N]1 + [H] (hydrogen atom), 105.2
C-N: CCc1cc([C]=O)n[nH]1 + [NH2] (amino radical), 102.1
C-H: [CH2]Cc1cc(C(N)=O)n[nH]1 + [H] (hydrogen atom), 101.3
C-H: C[CH]c1cc(C(N)=O)n[nH]1 + [H] (hydrogen atom), 87.4
C-C: [CH3] (methyl radical) + [CH2]c1cc(C(N)=O)n[nH]1, 77.8